Distorted molecules, computed positions (bohr), relaxed positions (bohr), forces (hartree/bohr, ±0.00018) and work on the way back, half of force times distance (hartree). Atoms in the order of the SMILES, hydrogens last

CC(=O)/C=C\[C@H]1C[C@@H]1CCO

atom  x (bohr)  y (bohr)  z (bohr)  x0 (bohr)  y0 (bohr)  z0 (bohr)  Fx (hartree/bohr)  Fy (hartree/bohr)  Fz (hartree/bohr)  work (hartree)
C1    -2.307    6.472     3.184     -2.002     6.399      3.094      0.1694             -0.0163            -0.0380            0.0281
C2    -1.227    3.929     2.214     -1.293     3.911      1.910      -0.0932            0.0519             -0.1188            0.0207
O3    -2.042    3.501     -0.021    -2.081     3.323      -0.178     0.0196             -0.0043            0.0247             -0.0019
C4    0.230     2.188     3.380     0.348      2.250      3.431      0.0956             -0.0923            0.0226             0.0034
C5    1.879     0.164     2.544     1.733      0.331      2.506      -0.0984            0.1129             -0.0177            0.0169
C6    2.026     -0.284    -0.014    2.002      -0.454     -0.133     0.0421             -0.1237            0.0039             0.0098
C7    3.987     -2.255    -0.903    4.155      -2.215     -0.789     0.0538             0.0252             0.0264             0.0065
C8    1.483     -3.318    -0.629    1.524      -3.225     -0.732     0.0746             0.1484             -0.1133            0.0143
C9    0.188     -3.990    -2.805    0.166      -3.931     -3.130     -0.0411            0.0028             -0.1585            0.0263
C10   -2.682    -3.410    -3.084    -2.654     -3.339     -3.092     0.0586             0.0527             0.0197             0.0026
O11   -3.431    -0.899    -3.554    -3.200     -0.776     -3.594     0.0118             0.0113             -0.0109            0.0023
H12   -3.397    7.490     1.973     -3.160     7.485      1.797      -0.0275            0.0201             -0.0345            -0.0003
H13   -0.289    7.528     3.767     -0.306     7.454      3.592      -0.0493            -0.0122            -0.0243            0.0030
H14   -2.815    6.234     4.887     -3.040     6.058      4.842      -0.0600            -0.0151            0.1262             0.0052
H15   0.554     2.389     5.259     0.440      2.653      5.433      0.0000             0.0139             0.0611             0.0072
H16   2.883     -0.929    3.732     2.813      -0.772     3.861      0.0289             -0.0321            0.0479             -0.0004
H17   1.535     0.897     -1.338    1.412      0.871      -1.564     -0.0380            0.0634             -0.0633            0.0087
H18   4.931     -1.876    -2.734    5.024      -1.956     -2.619     -0.0169            -0.0081            0.0105             0.0001
H19   5.462     -2.483    0.611     5.434      -2.728     0.716      -0.0171            -0.0083            -0.0167            0.0004
H20   1.095     -4.336    0.681     1.046      -4.372     0.895      -0.0401            -0.1140            0.1737             0.0216
H21   0.971     -2.969    -4.729    1.003      -2.938     -4.734     -0.0097            -0.0180            0.0482             -0.0006
H22   0.457     -6.014    -3.431    0.426      -5.955     -3.463     -0.0019            0.0146             0.0171             0.0002
H23   -3.457    -4.302    -4.540    -3.593     -4.407     -4.578     -0.0259            -0.0498            -0.0595            0.0055
H24   -3.524    -3.872    -1.456    -3.474     -3.940     -1.287     -0.0362            -0.0305            0.0653             0.0056
H25   -2.667    0.231     -2.369    -2.717     0.276      -2.187     0.0008             0.0076             0.0083             0.0009

Sum of the work: 0.1861 hartree. Energy above the relaxed shape: 0.1822 hartree

C=CCCCCC(F)(F)F

atom  x (bohr)  y (bohr)  z (bohr)  x0 (bohr)  y0 (bohr)  z0 (bohr)  Fx (hartree/bohr)  Fy (hartree/bohr)  Fz (hartree/bohr)  work (hartree)
C1    1.993     3.889     4.070     1.926      3.959      4.063      -0.0874            0.0003             -0.0435            0.0031
C2    -0.118    2.207     4.085     0.023      2.310      4.084      0.2275             0.0097             0.1895             0.0164
C3    -1.937    2.419     2.513     -2.130     2.312      2.249      -0.1565            -0.0272            -0.1661            0.0385
C4    -1.855    0.044     0.750     -2.271     -0.119     0.693      -0.1401            -0.0176            -0.0041            0.0307
C5    -0.033    -0.403    -1.258    -0.008     -0.456     -1.050     0.1041             0.0408             0.0592             0.0064
C6    -0.252    -2.913    -2.386    -0.244     -2.845     -2.632     -0.0005            -0.0198            -0.0261            0.0025
C7    1.745     -3.278    -4.268    1.943      -3.223     -4.399     0.1550             -0.0196            -0.0421            0.0176
F8    4.273     -3.429    -3.049    4.145      -3.408     -3.162     -0.0629            0.0021             -0.0157            0.0049
F9    2.523     -1.071    -6.068    2.179      -1.311     -6.042     -0.0499            -0.0684            0.0469             0.0174
F10   1.795     -5.603    -5.625    1.679      -5.340     -5.761     -0.0209            0.0676             0.0250             0.0084
H11   3.399     3.757     5.528     3.433      3.864      5.435      0.0093             0.0067             -0.0060            0.0008
H12   1.591     5.662     2.441     2.012      5.455      2.670      0.0263             -0.0525            0.0561             0.0174
H13   0.103     0.323     5.912     0.000      0.830      5.504      -0.0145            0.0600             -0.0636            0.0289
H14   -2.025    3.764     0.953     -1.951     3.933      0.983      0.0233             0.0239             0.0116             0.0031
H15   -3.904    2.617     3.088     -3.903     2.542      3.283      0.0008             -0.0100            0.0166             0.0020
H16   -2.360    -1.665    1.794     -2.413     -1.741     1.966      0.0197             -0.0031            0.0091             0.0004
H17   -4.115    0.067     -0.164    -4.004     -0.101     -0.429     0.0576             0.0060             0.0085             0.0016
H18   1.970     -0.636    -0.174    1.726      -0.524     0.061      -0.0382            0.0109             -0.0173            0.0032
H19   0.484     1.392     -2.340    0.145      1.181      -2.295     -0.0189            -0.0336            -0.0031            0.0067
H20   -0.522    -4.649    -1.176    -0.342     -4.518     -1.433     0.0179             0.0243             -0.0049            0.0038
H21   -1.832    -2.995    -3.505    -1.948     -2.801     -3.787     -0.0518            -0.0007            -0.0301            0.0072

Sum of the work: 0.2210 hartree. Energy above the relaxed shape: 0.2379 hartree